**Calculated deprotonation enthalpies of CS(=O)(=O)C[SiH2]CO (isolated molecules, 298.15 K, from a machine-learned potential, ±1.9 kJ/mol)**

ion formed	atom	deprotonation enthalpy (kJ/mol)
CS(=O)(=O)[CH-][SiH2]CO	C	1448
CS(=O)(=O)C[SiH2]C[O-]	O	1489
[CH2-]S(=O)(=O)C[SiH2]CO	C	1497